**Conformers, computed (isolated molecules, atoms numbered as in the SMILES, hydrogens last, from a machine-learned potential, ±0.004 eV)**

CN(C)C1=C[C@H]1[S@@](C)=O

conformer	shape	energy above the lowest (eV)
1	C1-N2-C4-C5 -159°; C5-C6-S7-C8 -64°	0.000
2	C1-N2-C4-C5 -160°; C5-C6-S7-C8 171°	0.132
3	C1-N2-C4-C5 13°; C5-C6-S7-C8 151°	0.134

COC(=O)[C@H](CN)Cc1ccccc1

conformer	shape	energy above the lowest (eV)
1	C1-O2-C3-O4 -1°; O2-C3-C5-C6 -117°; C3-C5-C6-N7 58°; C5-C6-N7-H21 69°; C3-C5-C8-C9 -62°	0.000
2	C1-O2-C3-O4 0°; O2-C3-C5-C6 -102°; C3-C5-C6-N7 -65°; C5-C6-N7-H21 50°; C3-C5-C8-C9 -66°	0.004
3	C1-O2-C3-O4 1°; O2-C3-C5-C6 -161°; C3-C5-C6-N7 61°; C5-C6-N7-H21 58°; C3-C5-C8-C9 -171°	0.016
4	C1-O2-C3-O4 1°; O2-C3-C5-C6 -112°; C3-C5-C6-N7 173°; C5-C6-N7-H21 168°; C3-C5-C8-C9 -64°	0.019
5	C1-O2-C3-O4 -1°; O2-C3-C5-C6 -91°; C3-C5-C6-N7 -66°; C5-C6-N7-H21 47°; C3-C5-C8-C9 179°	0.025

C#CCN(C)C(=O)Cc1ccccc1

conformer	shape	energy above the lowest (eV)
1	C2-C3-N4-C5 66°; C3-N4-C6-O7 -8°; N4-C6-C8-C9 -74°; C6-C8-C9-C10 139°	0.000
2	C2-C3-N4-C5 -82°; C3-N4-C6-O7 -175°; N4-C6-C8-C9 73°; C6-C8-C9-C10 -142°	0.001
3	C2-C3-N4-C5 67°; C3-N4-C6-O7 2°; N4-C6-C8-C9 -78°; C6-C8-C9-C10 -42°	0.014
4	C2-C3-N4-C5 -67°; C3-N4-C6-O7 -4°; N4-C6-C8-C9 -74°; C6-C8-C9-C10 134°	0.014
5	C2-C3-N4-C5 -67°; C3-N4-C6-O7 -167°; N4-C6-C8-C9 -77°; C6-C8-C9-C10 -47°	0.019

O=C(N[C@H]1CCCC[C@H]2CCC[C@H]2O1)[C@@H]1CCNC1

conformer	shape	energy above the lowest (eV)
1	O1-C2-N3-C4 1°; C2-N3-C4-C5 84°; O1-C2-C15-C16 -106°; hydrogen bond N3-H···N18 2.17 Å	0.000
2	O1-C2-N3-C4 -3°; C2-N3-C4-C5 142°; O1-C2-C15-C16 31°	0.022
3	O1-C2-N3-C4 -5°; C2-N3-C4-C5 79°; O1-C2-C15-C16 40°	0.028
4	O1-C2-N3-C4 -2°; C2-N3-C4-C5 79°; O1-C2-C15-C16 -107°; hydrogen bond N3-H···N18 2.15 Å	0.070
5	O1-C2-N3-C4 -6°; C2-N3-C4-C5 82°; O1-C2-C15-C16 133°	0.103

O=C(N[C@H]1CCCC[C@H]2CCC[C@@H]2O1)[C@@H]1CCNC1

conformer	shape	energy above the lowest (eV)
1	O1-C2-N3-C4 -11°; C2-N3-C4-C5 143°; O1-C2-C15-C16 -117°; hydrogen bond N3-H···N18 2.13 Å	0.000
2	O1-C2-N3-C4 -9°; C2-N3-C4-C5 80°; O1-C2-C15-C16 -114°; hydrogen bond N3-H···N18 2.12 Å	0.019
3	O1-C2-N3-C4 -1°; C2-N3-C4-C5 81°; O1-C2-C15-C16 29°	0.093
4	O1-C2-N3-C4 -18°; C2-N3-C4-C5 144°; O1-C2-C15-C16 -167°	0.094
5	O1-C2-N3-C4 -10°; C2-N3-C4-C5 74°; O1-C2-C15-C16 27°	0.129

C#CCCCCCC1CC1

conformer	shape	energy above the lowest (eV)
1	C2-C3-C4-C5 64°; C3-C4-C5-C6 180°; C4-C5-C6-C7 -179°; C5-C6-C7-C8 180°; C6-C7-C8-C9 155°	0.000
2	C2-C3-C4-C5 58°; C3-C4-C5-C6 62°; C4-C5-C6-C7 176°; C5-C6-C7-C8 179°; C6-C7-C8-C9 -154°	0.008
3	C2-C3-C4-C5 -58°; C3-C4-C5-C6 -61°; C4-C5-C6-C7 -175°; C5-C6-C7-C8 179°; C6-C7-C8-C9 -82°	0.010
4	C2-C3-C4-C5 -63°; C3-C4-C5-C6 -180°; C4-C5-C6-C7 176°; C5-C6-C7-C8 65°; C6-C7-C8-C9 81°	0.014
5	C2-C3-C4-C5 -180°; C3-C4-C5-C6 177°; C4-C5-C6-C7 64°; C5-C6-C7-C8 176°; C6-C7-C8-C9 84°	0.026